Computed bond lengths and angles (gas phase, atoms numbered as in the SMILES, hydrogens last):

N#C/C=C/C=C/c1ccc(F)cc1

| bond | length (Å) |
| --- | --- |
| N1#C2 | 1.159 |
| C2-C3 | 1.425 |
| C3=C4 | 1.347 |
| C4-C5 | 1.441 |
| C5=C6 | 1.346 |
| C6-C7 | 1.460 |
| C7:C8 | 1.401 |
| C8:C9 | 1.385 |
| C9:C10 | 1.386 |
| C10-F11 | 1.340 |
| C10:C12 | 1.381 |
| C12:C13 | 1.389 |
| C13:C7 | 1.398 |
| C3-H14 | 1.081 |
| C4-H15 | 1.084 |
| C5-H16 | 1.083 |
| C6-H17 | 1.085 |
| C8-H18 | 1.080 |
| C9-H19 | 1.080 |
| C12-H20 | 1.079 |
| C13-H21 | 1.082 |

| angle | value (degrees) |
| --- | --- |
| N1-C2-C3 | 179.3 |
| C2-C3-C4 | 121.9 |
| C3-C4-C5 | 123.2 |
| C4-C5-C6 | 122.1 |
| C5-C6-C7 | 126.9 |
| C6-C7-C8 | 123.0 |
| C6-C7-C13 | 118.7 |
| C8-C7-C13 | 118.3 |
| C7-C8-C9 | 121.1 |
| C8-C9-C10 | 118.7 |
| C9-C10-F11 | 118.7 |
| C9-C10-C12 | 122.2 |
| F11-C10-C12 | 119.1 |
| C10-C12-C13 | 118.3 |

N#C/C=C/C=C\c1ccc(F)cc1

| bond | length (Å) |
| --- | --- |
| N1#C2 | 1.159 |
| C2-C3 | 1.426 |
| C3=C4 | 1.346 |
| C4-C5 | 1.447 |
| C5=C6 | 1.348 |
| C6-C7 | 1.468 |
| C7:C8 | 1.399 |
| C8:C9 | 1.389 |
| C9:C10 | 1.383 |
| C10-F11 | 1.341 |
| C10:C12 | 1.384 |
| C12:C13 | 1.387 |
| C13:C7 | 1.399 |
| C3-H14 | 1.081 |
| C4-H15 | 1.082 |
| C5-H16 | 1.083 |
| C6-H17 | 1.084 |
| C8-H18 | 1.081 |
| C9-H19 | 1.080 |
| C12-H20 | 1.080 |
| C13-H21 | 1.082 |

| angle | value (degrees) |
| --- | --- |
| N1-C2-C3 | 179.3 |
| C2-C3-C4 | 121.9 |
| C3-C4-C5 | 122.4 |
| C4-C5-C6 | 125.8 |
| C5-C6-C7 | 127.3 |
| C6-C7-C8 | 122.4 |
| C6-C7-C13 | 119.1 |
| C8-C7-C13 | 118.4 |
| C7-C8-C9 | 121.1 |
| C8-C9-C10 | 118.6 |
| C9-C10-F11 | 118.9 |
| C9-C10-C12 | 122.2 |
| F11-C10-C12 | 118.8 |
| C10-C12-C13 | 118.4 |

N#C/C=C\C=C\c1ccc(F)cc1

| bond | length (Å) |
| --- | --- |
| N1#C2 | 1.159 |
| C2-C3 | 1.427 |
| C3=C4 | 1.348 |
| C4-C5 | 1.441 |
| C5=C6 | 1.347 |
| C6-C7 | 1.460 |
| C7:C8 | 1.398 |
| C8:C9 | 1.389 |
| C9:C10 | 1.381 |
| C10-F11 | 1.341 |
| C10:C12 | 1.386 |
| C12:C13 | 1.385 |
| C13:C7 | 1.401 |
| C3-H14 | 1.079 |
| C4-H15 | 1.083 |
| C5-H16 | 1.083 |
| C6-H17 | 1.086 |
| C8-H18 | 1.082 |
| C9-H19 | 1.079 |
| C12-H20 | 1.080 |
| C13-H21 | 1.080 |

| angle | value (degrees) |
| --- | --- |
| N1-C2-C3 | 179.5 |
| C2-C3-C4 | 121.8 |
| C3-C4-C5 | 124.7 |
| C4-C5-C6 | 121.9 |
| C5-C6-C7 | 126.7 |
| C6-C7-C8 | 118.7 |
| C6-C7-C13 | 122.9 |
| C8-C7-C13 | 118.4 |
| C7-C8-C9 | 121.5 |
| C8-C9-C10 | 118.2 |
| C9-C10-F11 | 119.0 |
| C9-C10-C12 | 122.2 |
| F11-C10-C12 | 118.8 |
| C10-C12-C13 | 118.7 |

CCOC(=O)[C@@H]1CN[C@@H](COc2cncnn2)O[C@@]1(NO)N(C)C

| bond | length (Å) |
| --- | --- |
| C1-C2 | 1.511 |
| C2-O3 | 1.443 |
| O3-C4 | 1.331 |
| C4=O5 | 1.213 |
| C4-C6 | 1.511 |
| C6-C7 | 1.538 |
| C7-N8 | 1.452 |
| N8-C9 | 1.426 |
| C9-C10 | 1.516 |
| C10-O11 | 1.431 |
| O11-C12 | 1.337 |
| C12:C13 | 1.412 |
| C13:N14 | 1.309 |
| N14:C15 | 1.351 |
| C15:N16 | 1.316 |
| N16:N17 | 1.346 |
| C9-O18 | 1.438 |
| O18-C19 | 1.428 |
| C19-N20 | 1.457 |
| N20-O21 | 1.430 |
| C19-N22 | 1.451 |
| N22-C23 | 1.459 |
| N22-C24 | 1.458 |
| C19-C6 | 1.554 |
| N17:C12 | 1.313 |
| C1-H25 | 1.089 |
| C1-H26 | 1.088 |
| C1-H27 | 1.088 |
| C2-H28 | 1.086 |
| C2-H29 | 1.087 |
| C6-H30 | 1.087 |
| C7-H31 | 1.086 |
| C7-H32 | 1.089 |
| N8-H33 | 1.014 |
| C9-H34 | 1.090 |
| C10-H35 | 1.086 |
| C10-H36 | 1.087 |
| C13-H37 | 1.082 |
| C15-H38 | 1.080 |
| N20-H39 | 1.013 |
| O21-H40 | 0.968 |
| C23-H41 | 1.088 |
| C23-H42 | 1.098 |
| C23-H43 | 1.086 |
| C24-H44 | 1.089 |
| C24-H45 | 1.094 |
| C24-H46 | 1.086 |

| angle | value (degrees) |
| --- | --- |
| C1-C2-O3 | 110.3 |
| C2-O3-C4 | 115.8 |
| O3-C4-O5 | 123.5 |
| O3-C4-C6 | 111.8 |
| O5-C4-C6 | 124.7 |
| C4-C6-C7 | 111.0 |
| C4-C6-C19 | 110.7 |
| C7-C6-C19 | 114.2 |
| C6-C7-N8 | 111.8 |
| C7-N8-C9 | 110.7 |
| N8-C9-C10 | 112.1 |
| N8-C9-O18 | 113.6 |
| C10-C9-O18 | 102.8 |
| C9-C10-O11 | 111.0 |

CCOC(=O)[C@@H]1CN[C@@H](COc2cncnn2)O[C@]1(NO)N(C)C

| bond | length (Å) |
| --- | --- |
| C1-C2 | 1.506 |
| C2-O3 | 1.442 |
| O3-C4 | 1.343 |
| C4=O5 | 1.207 |
| C4-C6 | 1.510 |
| C6-C7 | 1.543 |
| C7-N8 | 1.451 |
| N8-C9 | 1.430 |
| C9-C10 | 1.525 |
| C10-O11 | 1.436 |
| O11-C12 | 1.332 |
| C12:C13 | 1.413 |
| C13:N14 | 1.309 |
| N14:C15 | 1.352 |
| C15:N16 | 1.315 |
| N16:N17 | 1.347 |
| C9-O18 | 1.445 |
| O18-C19 | 1.393 |
| C19-N20 | 1.465 |
| N20-O21 | 1.419 |
| C19-N22 | 1.462 |
| N22-C23 | 1.459 |
| N22-C24 | 1.457 |
| C19-C6 | 1.554 |
| N17:C12 | 1.315 |
| C1-H25 | 1.089 |
| C1-H26 | 1.088 |
| C1-H27 | 1.088 |
| C2-H28 | 1.089 |
| C2-H29 | 1.088 |
| C6-H30 | 1.091 |
| C7-H31 | 1.089 |
| C7-H32 | 1.088 |
| N8-H33 | 1.011 |
| C9-H34 | 1.087 |
| C10-H35 | 1.082 |
| C10-H36 | 1.087 |
| C13-H37 | 1.082 |
| C15-H38 | 1.080 |
| N20-H39 | 1.016 |
| O21-H40 | 0.975 |
| C23-H41 | 1.089 |
| C23-H42 | 1.096 |
| C23-H43 | 1.083 |
| C24-H44 | 1.089 |
| C24-H45 | 1.088 |
| C24-H46 | 1.094 |

| angle | value (degrees) |
| --- | --- |
| C1-C2-O3 | 107.1 |
| C2-O3-C4 | 115.0 |
| O3-C4-O5 | 122.9 |
| O3-C4-C6 | 111.7 |
| O5-C4-C6 | 125.4 |
| C4-C6-C7 | 109.6 |
| C4-C6-C19 | 112.8 |
| C7-C6-C19 | 108.3 |
| C6-C7-N8 | 112.3 |
| C7-N8-C9 | 113.2 |
| N8-C9-C10 | 113.0 |
| N8-C9-O18 | 114.3 |
| C10-C9-O18 | 109.7 |
| C9-C10-O11 | 110.4 |

CCOC(=O)[C@@H]1CN[C@H](COc2cncnn2)O[C@]1(NO)N(C)C

| bond | length (Å) |
| --- | --- |
| C1-C2 | 1.511 |
| C2-O3 | 1.442 |
| O3-C4 | 1.345 |
| C4=O5 | 1.208 |
| C4-C6 | 1.507 |
| C6-C7 | 1.551 |
| C7-N8 | 1.453 |
| N8-C9 | 1.427 |
| C9-C10 | 1.506 |
| C10-O11 | 1.431 |
| O11-C12 | 1.333 |
| C12:C13 | 1.412 |
| C13:N14 | 1.309 |
| N14:C15 | 1.352 |
| C15:N16 | 1.315 |
| N16:N17 | 1.347 |
| C9-O18 | 1.446 |
| O18-C19 | 1.406 |
| C19-N20 | 1.475 |
| N20-O21 | 1.419 |
| C19-N22 | 1.453 |
| N22-C23 | 1.456 |
| N22-C24 | 1.463 |
| C19-C6 | 1.543 |
| N17:C12 | 1.313 |
| C1-H25 | 1.089 |
| C1-H26 | 1.089 |
| C1-H27 | 1.088 |
| C2-H28 | 1.087 |
| C2-H29 | 1.086 |
| C6-H30 | 1.088 |
| C7-H31 | 1.089 |
| C7-H32 | 1.087 |
| N8-H33 | 1.014 |
| C9-H34 | 1.092 |
| C10-H35 | 1.089 |
| C10-H36 | 1.088 |
| C13-H37 | 1.082 |
| C15-H38 | 1.080 |
| N20-H39 | 1.017 |
| O21-H40 | 0.975 |
| C23-H41 | 1.089 |
| C23-H42 | 1.094 |
| C23-H43 | 1.087 |
| C24-H44 | 1.093 |
| C24-H45 | 1.087 |
| C24-H46 | 1.088 |

| angle | value (degrees) |
| --- | --- |
| C1-C2-O3 | 111.2 |
| C2-O3-C4 | 115.7 |
| O3-C4-O5 | 123.4 |
| O3-C4-C6 | 110.6 |
| O5-C4-C6 | 125.8 |
| C4-C6-C7 | 105.1 |
| C4-C6-C19 | 117.4 |
| C7-C6-C19 | 107.4 |
| C6-C7-N8 | 111.9 |
| C7-N8-C9 | 110.9 |
| N8-C9-C10 | 111.6 |
| N8-C9-O18 | 113.7 |
| C10-C9-O18 | 105.8 |
| C9-C10-O11 | 107.0 |